Calculated electron affinities of radicals (gas phase, 298.15 K, ±0.6 kcal/mol)

radical: anion, electron affinity (kcal/mol)
- CN=C(CC[O])OC: CN=C(CC[O-])OC, 50.1
- CN=C(CC[O])c1ccccc1: CN=C(CC[O-])c1ccccc1, 55.1
- CN=C(CC[O])c1ccc(C(F)(F)F)cc1: CN=C(CC[O-])c1ccc(C(F)(F)F)cc1, 61.1
- CN=C(CC[O])Cc1ccc([N+](=O)[O-])cc1: CN=C(CC[O-])Cc1ccc([N+](=O)[O-])cc1, 63.6